Conformers of O=C(N[C@@]1(F)CCO[C@H]1Sc1ccccn1)N1CCCNC1, computed (gas phase, atoms numbered as in the SMILES, hydrogens last, ±0.4 kJ/mol):

{"conformer": "1", "shape": "O1-C2-N3-C4 11°; C2-N3-C4-F5 -165°; O8-C9-S10-C11 -155°; C9-S10-C11-C12 159°; O1-C2-N17-C18 -178°; hydrogen bond N3-H···N16 2.20 Å", "delta_e_kj_per_mol": 0.00}
{"conformer": "2", "shape": "O1-C2-N3-C4 -5°; C2-N3-C4-F5 -74°; O8-C9-S10-C11 -67°; C9-S10-C11-C12 156°; O1-C2-N17-C18 -142°", "delta_e_kj_per_mol": 1.78}
{"conformer": "3", "shape": "O1-C2-N3-C4 -11°; C2-N3-C4-F5 -61°; O8-C9-S10-C11 -170°; C9-S10-C11-C12 85°; O1-C2-N17-C18 24°; hydrogen bond N21-H···N16 2.30 Å", "delta_e_kj_per_mol": 6.76}
{"conformer": "4", "shape": "O1-C2-N3-C4 -10°; C2-N3-C4-F5 -70°; O8-C9-S10-C11 -68°; C9-S10-C11-C12 150°; O1-C2-N17-C18 -4°", "delta_e_kj_per_mol": 7.80}
{"conformer": "5", "shape": "O1-C2-N3-C4 -6°; C2-N3-C4-F5 64°; O8-C9-S10-C11 -175°; C9-S10-C11-C12 65°; O1-C2-N17-C18 -155°", "delta_e_kj_per_mol": 14.91}